Geometry, computed (gas phase, Å, at the energy minimum):

27
C9H14O3S
H 0.2040 -3.9677 -0.5406
C -0.7308 -3.4271 -0.6466
C 2.9420 0.7684 -0.5902
S 2.0544 1.0075 0.9470
H -1.8939 -1.0602 -1.7091
C -1.6874 -1.0434 -0.6353
C -1.4288 0.3800 -0.1810
H 2.4138 0.0487 -1.2092
H -0.6604 -0.1693 1.7632
C -0.1729 0.9725 -0.8120
H -1.4589 -3.8047 0.0721
C -1.2511 0.6314 1.3165
H 0.9338 2.7336 -0.1827
H 0.0208 2.1281 2.3272
O 0.5753 -1.5235 -0.0712
O 0.1362 0.8618 -1.9740
H -2.2476 1.0114 -0.5438
H -2.2003 0.6937 1.8456
C -0.4600 1.9456 1.3679
H -1.1466 -3.5870 -1.6415
C -0.5047 -1.9599 -0.4100
O 2.7353 2.1152 1.6617
H 3.0377 1.7282 -1.0935
H 3.9216 0.3901 -0.3087
H -1.1187 2.7908 1.1608
C 0.5558 1.8005 0.2337
H -2.5685 -1.4648 -0.1465

Structure: CC(=O)C[C@H]1CC[C@@H]([S@@](C)=O)C1=O

23
C8H12O2S
H 2.3254 -0.2811 1.1615
C -0.5953 -1.2158 -0.1793
C -0.5000 2.9356 -1.6630
H 1.1657 -2.3685 1.6999
C -0.3750 1.6953 -0.8207
C 1.2392 -0.2875 1.0904
H 1.3954 -1.2690 -0.8136
O -1.0785 1.5012 0.1472
H -0.7858 2.6566 -2.6778
H 0.3917 0.3642 -2.2700
S -1.5496 -3.1873 1.5344
H 0.4602 3.4473 -1.7270
H 1.6293 1.1876 -1.3482
H -1.4311 -0.7865 1.6976
O -1.3616 -1.4642 -1.0753
H 0.8639 0.6637 1.4650
C -0.7887 -1.5697 1.2892
C 0.7512 -0.5193 -0.3414
C 0.6635 0.6839 -1.2606
H -1.2485 3.5976 -1.2398
C 0.6131 -1.4446 1.8832
H -2.3844 -3.0738 0.4925
H 0.5999 -1.2657 2.9557

Structure: CC(=O)C[C@H]1CC[C@H](S)C1=O

32
C14H15ClO2
H -2.8470 -3.3130 2.4033
H -0.7431 1.5865 -2.1422
H 3.2698 2.4077 2.6984
H 1.8588 2.0158 -2.0166
H 3.9297 3.2178 -1.4458
H 0.0365 -2.0877 -1.3916
C -3.4522 -2.8058 1.6502
H -1.5335 -0.8891 -2.7510
C 0.0920 -0.6979 0.1727
O -2.5619 -0.6772 1.0691
C 3.3281 2.7691 -0.6693
Cl 5.1747 3.7227 1.0547
H -0.7187 1.2075 0.2705
C -0.7133 -1.5257 -0.8236
H -2.2973 -0.1481 -1.3401
C -1.3507 -0.4926 -1.7537
C -0.3338 0.6547 -1.7573
C 3.7168 2.8745 0.6559
C 0.1065 0.7603 -0.2967
H 0.5182 0.3773 -2.3826
C 2.9524 2.3127 1.6707
C 2.1568 2.0842 -0.9802
C 1.7861 1.6350 1.3453
H -4.2372 -2.2434 2.1455
C 1.3735 1.5058 0.0159
O 0.6253 -1.1441 1.1573
H 1.1938 1.1895 2.1313
H -1.0353 -3.2593 0.4119
H -2.2289 -3.0742 -0.8525
H -3.8788 -3.5719 1.0044
C -1.6274 -2.5171 -0.1295
C -2.5598 -1.8740 0.8756

Structure: CC(=O)C[C@H]1CC[C@H](c2ccc(Cl)cc2)C1=O

34
C14H17NO2
O -1.0895 -1.9620 1.2160
C 2.2108 -0.8003 0.5468
H 0.8061 -2.8988 -0.6522
H 0.7032 3.9192 0.7007
C -0.6631 0.8333 2.5478
C -1.2383 2.0741 2.7645
C 0.4135 0.6732 1.6705
O 0.6832 -3.0342 -3.1867
H 1.1795 -1.1557 2.4513
C -0.7588 3.2061 2.1002
H -1.5698 -2.2987 -1.3044
C -0.3302 -2.3906 -3.0228
C 0.3103 3.0549 1.2207
H 2.8941 0.0386 0.6583
C 0.8838 1.8048 1.0105
C 1.6206 -0.9273 -0.8645
H -1.2983 -1.1003 -4.4136
H -1.0507 -2.7589 -5.0017
C 0.4342 -1.8685 -0.6699
C -0.0470 -1.5764 0.7455
H -0.9893 -0.7417 -1.8391
H -2.3270 -2.3868 -3.8093
C 0.9950 -0.7154 1.4712
H 2.3337 -1.3063 -1.5925
C -0.6838 -1.7808 -1.6846
H 1.2625 0.0443 -1.2132
H 1.7130 1.7328 0.3212
N -1.2983 4.4675 2.3660
H 2.7706 -1.7075 0.7808
H -1.1796 5.1320 1.6197
H -2.0641 2.1722 3.4576
C -1.3144 -2.1558 -4.1389
H -1.0593 -0.0334 3.0591
H -2.2524 4.4464 2.6850

Structure: CC(=O)C[C@H]1CC[C@@H](c2ccc(N)cc2)C1=O

21
C7H10BrNO2
H 1.8616 0.4429 2.4034
C 2.1249 0.3926 0.1920
H -2.8591 2.0072 -1.5037
O -0.5538 -0.7163 2.1808
H 1.7584 1.4174 0.1637
O -0.6940 1.5602 -0.0183
H 1.0870 0.1407 -1.7150
H -3.4334 1.4208 0.0526
C -1.4960 0.7564 -0.4668
Br 2.7408 -1.8339 1.8972
N -1.1503 -0.5451 -0.6459
C 1.7321 -0.1892 1.5340
C -2.8992 1.1383 -0.8523
H 0.0999 -2.1050 -0.2072
C 1.3694 -0.4545 -0.8509
C 0.3010 -0.6516 1.3410
H -3.4369 0.3347 -1.3496
H 1.9959 -1.2762 -1.1932
H 3.2007 0.3912 0.0376
H -1.8690 -1.2127 -0.8535
C 0.1201 -1.0179 -0.1459

Structure: CC(=O)N[C@H]1CC[C@H](Br)C1=O

21
C7H10BrNO2
H -2.8762 -1.8418 -0.9954
H 2.3766 1.4729 3.0900
H 3.4456 1.5991 1.7004
H 2.9207 -0.0007 2.2646
H -1.1091 0.7543 0.6243
C -1.0841 -1.3088 0.1433
H 0.4231 -0.0935 -1.8534
H -1.8275 -0.1870 -2.9243
H -0.2801 1.4959 -1.5106
C 2.6194 1.0345 2.1243
C -1.8706 -1.4695 -1.1556
O 1.0079 2.2656 0.8505
H -2.5552 0.5258 -1.4843
H 1.0447 -0.8374 1.3129
N 0.8254 0.0199 0.8315
Br -0.9526 -2.8555 -2.1777
O -0.9642 -2.1265 1.0180
C 1.4218 1.1815 1.2215
C -0.4212 0.0597 0.1227
C -1.7469 -0.1164 -1.8438
C -0.3976 0.4279 -1.3590

Structure: CC(=O)N[C@H]1CC[C@@H](Br)C1=O